**Geometry, calculated (isolated molecules, Å, at the energy minimum)**

O/C=C\C=N\F, C3H4FNO

10
O/C=C\C=N\F
C -0.053 -0.010 -1.439
H 0.256 0.043 -2.472
C 0.464 0.077 0.961
O -1.359 -0.226 -1.302
H 1.869 0.309 -0.676
H 1.207 0.208 1.739
H -1.575 -0.265 -0.350
F -0.880 -0.143 2.683
N -0.761 -0.130 1.287
C 0.834 0.136 -0.432

Rotational constants (GHz): 8.518, 2.273, 1.795

O/C=C/C=N/O, C3H5NO2

11
O/C=C/C=N/O
C -0.004 -0.172 -0.615
O 0.380 2.042 2.160
H -0.146 -0.162 1.579
H 0.211 0.455 -1.472
H -0.541 -2.104 0.081
H -0.219 -1.535 -2.657
C -0.324 -1.463 -0.762
H 0.622 2.969 2.119
N 0.376 1.670 0.807
O -0.421 -2.134 -1.933
C 0.066 0.433 0.693

Rotational constants (GHz): 31.018, 1.290, 1.238